# Computed bond dissociation enthalpy by substituent (gas phase, 298.15 K, machine-learned potential, ±2 kJ/mol)

substituent     molecule                     product                             bond dissociation enthalpy (kJ/mol)
methoxy         COCNC(=O)CC(=O)OC            COCN[C]=O + [CH2]C(=O)OC            353
acetoxy         COC(=O)CC(=O)NCOC(C)=O       [CH2]C(=O)OC + CC(=O)OCN[C]=O       353
vinyl           C=CCNC(=O)CC(=O)OC           C=CCN[C]=O + [CH2]C(=O)OC           354
methylthio      COC(=O)CC(=O)NCSC            [CH2]C(=O)OC + CSCN[C]=O            354
cyclopropyl     COC(=O)CC(=O)NCC1CC1         [CH2]C(=O)OC + O=[C]NCC1CC1         354
amino           COC(=O)CC(=O)NCN             [CH2]C(=O)OC + NCN[C]=O             354
carboxy         COC(=O)CC(=O)NCC(=O)O        [CH2]C(=O)OC + O=[C]NCC(=O)O        355
hydroxymethyl   COC(=O)CC(=O)NCCO            [CH2]C(=O)OC + O=[C]NCCO            359
hydroxy         COC(=O)CC(=O)NCO             [CH2]C(=O)OC + O=[C]NCO             360
mercapto        COC(=O)CC(=O)NCS             [CH2]C(=O)OC + O=[C]NCS             360
methylsulfonyl  COC(=O)CC(=O)NCS(C)(=O)=O    [CH2]C(=O)OC + CS(=O)(=O)CN[C]=O    361
nitro           COC(=O)CC(=O)NC[N+](=O)[O-]  [CH2]C(=O)OC + O=[C]NC[N+](=O)[O-]  367